## Computed vibrations (isolated molecules, harmonic)

### C/C=C/C=C/C=O, C6H8O

Frequencies (harmonic, cm-1): 72, 109, 167, 183, 238, 287, 372, 374, 500, 613, 784, 875, 940, 969, 1008, 1031, 1066, 1109, 1139, 1192, 1237, 1317, 1329, 1340, 1416, 1423, 1488, 1497, 1655, 1703, 1743, 2920, 3036, 3097, 3125, 3137, 3145, 3156, 3185
Zero-point energy: 323 kJ/mol
Entropy at 298.15 K (vibrations below 60 cm^-1 counted as 60): 363.8 J/(mol K)
Rotational constants (GHz): 23.079, 0.813, 0.789

### C/C=C/C=C\C=O, C6H8O

Frequencies (harmonic, cm-1): 88, 123, 146, 190, 210, 279, 407, 412, 480, 677, 758, 849, 937, 976, 1006, 1030, 1033, 1066, 1117, 1185, 1250, 1306, 1338, 1401, 1418, 1455, 1488, 1498, 1638, 1700, 1732, 2961, 3036, 3097, 3125, 3144, 3149, 3177, 3193
Zero-point energy: 323 kJ/mol
Entropy at 298.15 K (vibrations below 60 cm^-1 counted as 60): 364.3 J/(mol K)
Rotational constants (GHz): 9.642, 0.984, 0.898

### C/C=C\C=C/C=O, C6H8O

Frequencies (harmonic, cm-1): 52, 113, 132, 155, 250, 296, 416, 433, 538, 706, 723, 824, 926, 986, 989, 1007, 1025, 1061, 1094, 1179, 1246, 1290, 1371, 1417, 1440, 1473, 1490, 1496, 1629, 1692, 1731, 2967, 3042, 3099, 3141, 3160, 3175, 3192, 3197
Zero-point energy: 324 kJ/mol
Entropy at 298.15 K (vibrations below 60 cm^-1 counted as 60): 366.9 J/(mol K)
Rotational constants (GHz): 11.864, 1.010, 0.936